**Geometry and vibrations of COC(=O)CC(=O)O[C@@H](C)CB(O)O, C7H13BO6, computed (isolated molecules, Å, at the energy minimum)**

Frequencies (harmonic, cm-1): 22, 32, 58, 84, 98, 114, 133, 151, 160, 184, 198, 239, 262, 303, 356, 382, 410, 421, 450, 484, 590, 613, 630, 682, 689, 756, 787, 807, 843, 864, 913, 938, 979, 992, 1023, 1043, 1048, 1074, 1102, 1168, 1185, 1186, 1215, 1226, 1244, 1275, 1330, 1352, 1378, 1397, 1420, 1431, 1442, 1459, 1472, 1483, 1494, 1498, 1508, 1508, 1777, 1800, 3045, 3049, 3072, 3086, 3091, 3096, 3132, 3135, 3156, 3159, 3191, 3740, 3846
Zero-point energy: 5.887 eV
Entropy at 298.15 K (vibrations below 60 cm^-1 counted as 60): 522.9 J/(mol K)
Rotational constants (GHz): 1.042, 0.420, 0.332

27
C7H13BO6
H 4.0802 -0.2901 1.1003
H -4.0239 -2.0390 3.0589
H -2.8053 -2.9164 2.0905
H -2.2793 -1.7488 3.3167
C 1.8841 2.2835 -1.3004
C -2.0401 -0.6819 0.9397
H -3.2047 0.3878 -0.4856
H 2.2095 2.2868 -0.2609
O -3.1555 -0.9242 1.6222
C -1.1572 0.4260 -1.0882
H -2.1692 1.3890 0.5490
H 0.8295 -0.9276 1.0189
H 2.6338 -0.2889 -2.1359
C 1.0723 1.0463 -1.6039
H 0.6729 1.0838 -2.6158
O 3.8026 -0.1660 0.1895
H 1.3001 3.1826 -1.4870
C -2.2254 0.4634 -0.0226
C 1.8341 -0.2577 -1.3937
H 2.7705 2.3019 -1.9320
H 1.1580 -1.0849 -1.6187
B 2.4650 -0.4138 0.0509
O -1.0154 -1.3029 1.0950
O 1.7708 -0.7690 1.1610
O -1.2873 -0.1498 -2.1372
O -0.0696 1.0926 -0.6992
C -3.0502 -1.9828 2.5884